Proton affinities, computed (gas phase, 298.15 K, from a machine-learned potential, ±2 kJ/mol)

CC(=O)OCNS(=O)(=O)CN

| ion formed | atom | proton affinity (kJ/mol) |
| --- | --- | --- |
| CC(=O)OCNS(=O)(=O)C[NH3+] | N | 915 |
| CC(=[OH+])OCNS(=O)(=O)CN | O | 872 |

CC(=O)OCNS(=O)(=O)CN(C)C

| ion formed | atom | proton affinity (kJ/mol) |
| --- | --- | --- |
| CC(=O)OCNS(=O)(=O)C[NH+](C)C | N | 957 |
| CC(=O)OCNS(=O)(=[OH+])CN(C)C | O | 867 |

CC(=O)OCNS(=O)(=O)COC(C)=O

| ion formed | atom | proton affinity (kJ/mol) |
| --- | --- | --- |
| CC(=O)OCS(=O)(=O)NCOC(C)=[OH+] | O | 842 |
| CC(=O)OCNS(=O)(=O)COC(C)=[OH+] | O | 841 |
| CC(=O)OCNS(=O)(=[OH+])COC(C)=O | O | 836 |
| CC(=O)OCS(=O)(=O)NC[OH+]C(C)=O | O | 794 |

CC(=O)OCNS(=O)(=O)CS(C)(=O)=O

| ion formed | atom | proton affinity (kJ/mol) |
| --- | --- | --- |
| CC(=[OH+])OCNS(=O)(=O)CS(C)(=O)=O | O | 839 |
| CC(=O)OCNS(=O)(=O)CS(C)(=O)=[OH+] | O | 811 |
| CC(=O)OCNS(=O)(=[OH+])CS(C)(=O)=O | O | 808 |
| CC(=O)[OH+]CNS(=O)(=O)CS(C)(=O)=O | O | 793 |

CC(=O)OCNS(C)(=O)=O

| ion formed | atom | proton affinity (kJ/mol) |
| --- | --- | --- |
| CC(=[OH+])OCNS(C)(=O)=O | O | 859 |
| CC(=O)OCNS(C)(=O)=[OH+] | O | 835 |
| CC(=O)[OH+]CNS(C)(=O)=O | O | 788 |

CC(=O)OCS(=O)(=O)NCBr

| ion formed | atom | proton affinity (kJ/mol) |
| --- | --- | --- |
| CC(=[OH+])OCS(=O)(=O)NCBr | O | 820 |
| CC(=O)OCS(=O)(=[OH+])NCBr | O | 817 |